Calculated electron affinities of radicals (gas phase, 298.15 K, machine-learned potential, ±2 kJ/mol):

| radical | anion | electron affinity (kJ/mol) |
| --- | --- | --- |
| CC(C)(C)c1cccc(C[O])c1 | CC(C)(C)c1cccc(C[O-])c1 | 210 |